Computed reaction energies (gas phase, 298.15 K, ±0.5 kcal/mol):

reaction: ΔH (kcal/mol) | ΔG (kcal/mol)
- O=CCC(=O)C(=O)O + CN (methylamine) = CN=CCC(=O)C(=O)O + O (water): -6.2 | -4.9
- O=CCC(=O)C(=O)O + NO (hydroxylamine) = O=CCC(=NO)C(=O)O + O (water): -15.0 | -13.2
- O=CCC(=O)C(=O)O + [H][H] (hydrogen) = O=CCC(O)C(=O)O: -22.3 | -12.9
- O=CCC(=O)C(=O)O + ClCl (chlorine) = O=CC(Cl)C(=O)C(=O)O + Cl (hydrogen chloride): -23.2 | -22.5
- O=CCC(=O)C(=O)O + C#N (hydrogen cyanide) = N#CC(O)CC(=O)C(=O)O: -13.3 | -2.0
- O=CCC(=O)C(=O)O + CN (methylamine) = CNC(=O)C(=O)CC=O + O (water): -12.0 | -11.7
- O=CCC(=O)C(=O)O + CO (methanol) = COC(O)CC(=O)C(=O)O: -14.7 | -1.3
- O=CCC(=O)C(=O)O + O (water) = O=C(O)C(=O)CC(O)O: -11.0 | 1.5
- O=CCC(=O)CF + C (methane) = C=O (formaldehyde) + CCC(=O)CF: 8.2 | 6.7
- O=CCC(=O)CF + O (water) = O=CCC(O)(O)CF: -8.7 | 3.6
- O=CCC(=O)CF + [H][H] (hydrogen) = O=CCC(O)CF: -19.6 | -10.3
- O=CCC(=O)CF + C (methane) = CCC=O (propanal) + O=CCF: 8.2 | 5.9
- O=CCC(=O)CF + [H][H] (hydrogen) = O=C(CF)CCO: -20.4 | -11.5
- O=CCC(=O)CF + O (water) = O=C(CF)CC(O)O: -9.5 | 2.3
- O=CCC(=O)CF + NO (hydroxylamine) = O=C(CF)CC=NO + O (water): -13.9 | -12.8
- O=CCC(=O)CF + NO (hydroxylamine) = O=CCC(CF)=NO + O (water): -12.3 | -10.7
- O=CCC(=O)CO + [H][H] (hydrogen) = O=C(CO)CCO: -20.9 | -11.7
- O=CCC(=O)CO + CN (methylamine) = CN=CCC(=O)CO + O (water): -6.6 | -4.6
- O=CCC(=O)CO + C#N (hydrogen cyanide) = N#CC(O)CC(=O)CO: -15.4 | -3.7
- O=CCC(=O)CO + CO (methanol) = COC(O)CC(=O)CO: -16.0 | -2.4
- O=CCC(=O)CO + O (water) = O=CCC(O)(O)CO: -9.3 | 3.2
- O=CCC(=O)CO + NO (hydroxylamine) = O=C(CO)CC=NO + O (water): -13.8 | -11.9
- O=CCC(=O)CO + CO (methanol) = COC(O)(CO)CC=O: -11.1 | 2.2
- O=CCC(=O)CO + [H][H] (hydrogen) = O=CCC(O)CO: -18.0 | -8.5
- O=CCC(=O)Cl + C#N (hydrogen cyanide) = N#CC(O)CC(=O)Cl: -15.1 | -3.0
- O=CCC(=O)Cl + C (methane) = C=O (formaldehyde) + CCC(=O)Cl: 5.8 | 5.1
- O=CCC(=O)Cl + CN (methylamine) = CN=CCC(=O)Cl + O (water): -7.2 | -5.6
- O=CCC(=O)Cl + NO (hydroxylamine) = O=C(Cl)CC=NO + O (water): -14.6 | -12.9
- O=CCC(=O)Cl + OO (hydrogen peroxide) = O=C(O)CC(=O)Cl + O (water): -87.8 | -86.0
- O=CCC(=O)Cl + [H][H] (hydrogen) = O=C(Cl)CCO: -21.9 | -12.3
- O=CCC(=O)Cl + O (water) = O=CCC(=O)O + Cl (hydrogen chloride): -10.5 | -9.6
- O=CCC(=O)Cl + C (methane) = CC(=O)Cl (acetyl chloride) + CC=O (acetaldehyde): -1.9 | -3.6